Calculated interaction energies (gas phase, molecules kept rigid in the shapes that they have in contact, zero with the same shapes far apart, machine-learned potential, ±0.4 kJ/mol)

**N-methylacetamide (CNC(C)=O) and phenol (Oc1ccccc1), O···H**

distance (Å): interaction energy (kJ/mol)
1.38: -19.7
1.58: -44.8
1.78: -50.2
1.98: -47.5
2.18: -41.8
2.48: -32.5
2.78: -24.7
3.28: -15.6
3.78: -10.2
4.78: -4.8
5.78: -2.5
7.78: -1.0

**C[SiH2]S(C)(=O)=O and OC=O, O···H**

1.33: -20.1
1.53: -51.0
1.73: -57.4
1.93: -54.0
2.13: -47.1
2.43: -36.1
2.73: -27.1
3.23: -16.7
3.73: -10.7
4.73: -5.0
5.73: -2.6
7.73: -1.0

**formate (O=C[O-]) and acetamide (CC(N)=O), O···H**

1.35: -76.7
1.55: -106.3
1.75: -112.8
1.95: -109.0
2.15: -101.1
2.45: -87.5
2.75: -74.9
3.25: -58.0
3.75: -45.8
4.75: -30.5
5.75: -21.5
7.75: -12.4